Vibrations of OCN(c1c[nH]c(Cc2[nH]cnc2/C=N/O)c1)c1occc1NO, C14H16N6O4 (computed, isolated molecules, harmonic)

Frequencies (harmonic, cm-1): 16, 23, 47, 58, 79, 80, 92, 101, 106, 127, 145, 157, 184, 200, 220, 237, 261, 282, 286, 303, 348, 369, 380, 394, 398, 413, 416, 466, 496, 524, 552, 595, 620, 634, 637, 653, 681, 711, 717, 723, 735, 748, 771, 779, 807, 823, 842, 844, 853, 859, 872, 900, 928, 958, 973, 980, 983, 993, 1023, 1040, 1054, 1067, 1093, 1121, 1127, 1143, 1174, 1178, 1193, 1200, 1247, 1250, 1273, 1279, 1296, 1305, 1311, 1342, 1370, 1388, 1398, 1410, 1420, 1432, 1441, 1464, 1469, 1489, 1490, 1500, 1506, 1540, 1557, 1562, 1625, 1633, 1644, 1679, 3048, 3072, 3092, 3143, 3151, 3251, 3264, 3268, 3271, 3296, 3464, 3484, 3626, 3664, 3829, 3848
Zero-point energy: 819 kJ/mol
Entropy at 298.15 K (vibrations below 60 cm^-1 counted as 60): 644.7 J/(mol K)
Rotational constants (GHz): 0.546, 0.120, 0.107